Calculated positions (Å), displacements from the relaxed shape (Å), forces (eV/Å, ±0.009) and work on the way back, half of force times distance (eV), a distorted molecule. Atoms in the order of the SMILES, hydrogens last

C#CC[C@@H](Br)Cc1ccncc1:

atom x y z dx dy dz Fx Fy Fz work
C1 3.52 -0.61 -0.01 0.00 0.00 0.00 0.03 -0.03 -0.02 0.00
C2 2.67 0.18 0.34 0.00 0.00 0.00 -0.02 0.02 0.01 0.00
C3 1.63 1.09 0.79 0.00 0.00 0.00 -0.03 0.01 -0.03 0.00
C4 0.66 0.40 1.75 0.00 0.00 0.00 0.02 -0.02 0.02 0.00
Br5 -0.58 1.74 2.43 0.00 0.00 0.00 0.00 0.01 0.00 0.00
C6 -0.10 -0.78 1.14 0.00 0.00 0.00 0.21 -0.04 -0.08 0.00
C7 -0.89 -0.46 -0.09 0.00 0.00 0.00 -2.05 0.47 1.40 0.00
C8 -0.30 -0.51 -1.36 0.00 0.00 0.00 -0.48 0.12 0.11 0.00
C9 -1.06 -0.20 -2.48 0.00 0.00 0.00 0.05 0.00 0.01 0.00
N10 -2.35 0.16 -2.42 0.00 0.00 0.00 0.13 -0.10 0.50 0.00
C11 -2.91 0.20 -1.21 0.00 0.00 0.00 -0.21 -0.11 2.35 0.00
C12 -2.29 -0.08 0.08 -0.06 0.01 0.11 5.49 -0.65 -9.95 0.72
H13 4.27 -1.28 -0.33 0.00 0.00 0.00 -0.01 0.01 0.01 0.00
H14 1.08 1.48 -0.07 0.00 0.00 0.00 0.01 -0.01 0.02 0.00
H15 2.08 1.94 1.30 0.00 0.00 0.00 0.01 0.01 0.01 0.00
H16 1.20 0.06 2.63 0.00 0.00 0.00 0.00 0.01 0.01 0.00
H17 0.65 -1.54 0.91 0.00 0.00 0.00 0.05 -0.02 0.03 0.00
H18 -0.76 -1.19 1.91 0.00 0.00 0.00 0.00 -0.01 0.01 0.00
H19 0.73 -0.81 -1.47 0.00 0.00 0.00 0.00 -0.01 0.07 0.00
H20 -0.62 -0.24 -3.46 0.00 0.00 0.00 0.00 0.00 -0.01 0.00
H21 -3.95 0.49 -1.18 0.00 0.00 0.00 -0.09 0.04 -0.22 0.00
H22 -2.74 -0.04 0.92 0.00 0.00 0.00 -3.11 0.31 5.76 0.00

Sum of the work: 0.72 eV. Energy above the relaxed shape: 0.69 eV